Effects of one substituent, computed (isolated molecules, 298.15 K, machine-learned potential, ±0.5 kcal/mol)

Bond dissociation enthalpy

substituent: molecule | product | bond dissociation enthalpy (kcal/mol)
formyl: NCCNC(=O)NCC=O | NCCNC(=O)N[CH]C=O + [H] | 78.4
acetyl: CC(=O)CNC(=O)NCCN | CC(=O)[CH]NC(=O)NCCN + [H] | 79.5
carbamoyl: NCCNC(=O)NCC(N)=O | NCCNC(=O)N[CH]C(N)=O + [H] | 86.2
mercapto: NCCNC(=O)NCS | NCCNC(=O)N[CH]S + [H] | 90.9
methylthio: CSCNC(=O)NCCN | CS[CH]NC(=O)NCCN + [H] | 92.0
dimethylamino: CN(C)CNC(=O)NCCN | CN(C)[CH]NC(=O)NCCN + [H] | 92.9
trifluoromethyl: NCCNC(=O)NCC(F)(F)F | NCCNC(=O)N[CH]C(F)(F)F + [H] | 94.4
hydroxymethyl: NCCNC(=O)NCCO | NCCNC(=O)N[CH]CO + [H] | 97.1

hydroxymethyl: O=C(O)c1cnc(CO)cn1 | O=C(O)c1cnc(CO)[c]n1 + [H] | 108.8
benzyl: O=C(O)c1cnc(Cc2ccccc2)cn1 | O=C(O)c1cnc(Cc2ccccc2)[c]n1 + [H] | 108.8
H: O=C(O)c1cnccn1 | O=C(O)c1cnc[c]n1 + [H] | 109.3
acetoxy: CC(=O)Oc1cnc(C(=O)O)cn1 | CC(=O)Oc1[c]nc(C(=O)O)cn1 + [H] | 109.7
ethynyl: C#Cc1cnc(C(=O)O)cn1 | C#Cc1[c]nc(C(=O)O)cn1 + [H] | 109.8
cyano: N#Cc1cnc(C(=O)O)cn1 | N#Cc1[c]nc(C(=O)O)cn1 + [H] | 110.5
methoxycarbonyl: COC(=O)c1cnc(C(=O)O)cn1 | COC(=O)c1[c]nc(C(=O)O)cn1 + [H] | 110.9
formyl: O=Cc1cnc(C(=O)O)cn1 | O=Cc1[c]nc(C(=O)O)cn1 + [H] | 110.9

Deprotonation enthalpy

substituent: molecule | product | deprotonation enthalpy (kcal/mol)
4-nitrophenyl: O=C(O)C(CC1CC1)c1ccc([N+](=O)[O-])cc1 | O=C(O)[C-](CC1CC1)c1ccc([N+](=O)[O-])cc1 | 334.7
ethynyl: C#CC(CC1CC1)C(=O)O | C#C[C-](CC1CC1)C(=O)O | 347.9
4-methylphenyl: Cc1ccc(C(CC2CC2)C(=O)O)cc1 | Cc1ccc([C-](CC2CC2)C(=O)O)cc1 | 353.3
hydroxymethyl: O=C(O)C(CO)CC1CC1 | O=C(O)[C-](CO)CC1CC1 | 360.4
H: O=C(O)CCC1CC1 | O=C(O)[CH-]CC1CC1 | 368.3
methyl: CC(CC1CC1)C(=O)O | C[C-](CC1CC1)C(=O)O | 368.8